Calculated geometry and vibrations (gas phase, Å, at the energy minimum)

CNCO[C@@H]1C[C@@H]2CC[C@@H]21, C8H15NO:

25
CNCO[C@@H]1C[C@@H]2CC[C@@H]21 C8H15NO
H 3.1351 0.2570 0.2825
C -0.7529 -1.7076 0.9051
C 0.5997 -0.1561 -1.3867
C 0.8666 2.0038 -1.6822
H 1.6235 -1.6044 -0.1240
H -1.2510 -1.5782 -0.0622
H 0.3667 -0.8963 -2.1478
H 1.7773 1.3237 0.6865
H -1.2959 -1.8329 2.8280
H -3.2765 -0.5081 2.7217
H -0.7253 1.2445 -0.3117
H 2.6540 0.6844 -2.1550
N -1.7332 -1.6682 1.9323
C 1.8244 0.8232 -1.4681
H -0.2485 -2.6787 0.9168
H 0.8262 2.3114 -2.7259
C 1.1130 -0.6391 -0.0164
H -2.9948 -0.3061 0.9958
O 0.2212 -0.6777 1.0651
C -0.3262 1.0838 -1.3123
C -2.5033 -0.4317 1.9604
H 1.0342 2.8826 -1.0599
H -1.1490 1.0885 -2.0226
C 2.1133 0.5245 0.0263
H -1.8989 0.4577 2.1543

Vibrational wavenumbers, cm⁻¹: 42, 56, 97, 134, 172, 232, 246, 325, 354, 408, 480, 595, 631, 729, 751, 759, 792, 842, 901, 911, 961, 969, 985, 1009, 1016, 1038, 1045, 1095, 1124, 1131, 1146, 1164, 1202, 1207, 1220, 1232, 1247, 1257, 1264, 1285, 1302, 1310, 1327, 1336, 1373, 1432, 1461, 1481, 1484, 1497, 1503, 1509, 1521, 1535, 2985, 2998, 3018, 3044, 3053, 3066, 3070, 3088, 3102, 3108, 3117, 3124, 3130, 3135, 3550
Zero-point energy: 590.5 kJ/mol
Entropy at 298.15 K (vibrations below 60 cm^-1 counted as 60): 416.9 J/(mol K)
Rotational constants (GHz): 2.729, 0.792, 0.703

CNCO[C@@H]1C[C@H]2CC[C@H]21, C8H15NO:

25
CNCO[C@@H]1C[C@H]2CC[C@H]21 C8H15NO
H -1.5117 1.1097 -0.7080
H 2.8886 -0.1992 1.0923
H 1.2629 -0.0083 -2.5453
H 0.8081 1.3298 0.0519
C 1.8607 0.2699 -1.6769
H -3.7497 1.9775 1.9907
N -3.1457 0.6923 0.4646
H 0.8125 -1.3920 1.8139
H -2.3707 2.5312 1.0487
H 2.5844 -1.8305 -1.4322
H -0.1613 -1.3013 -1.0539
H 3.8467 -0.6238 -1.1701
H 1.2486 -2.5934 0.5738
H -3.6384 -0.1007 0.8510
H -2.1446 1.2712 2.2696
C 0.0861 -0.7848 -0.1167
C 2.1913 -0.5527 0.3384
C -2.8286 1.6563 1.5098
C -2.0126 0.2426 -0.2641
C 2.7823 -0.8215 -1.0706
C 1.1134 0.3617 -0.3389
C 1.0913 -1.5338 0.7707
H -2.3342 -0.4288 -1.0658
O -1.0892 -0.4524 0.5738
H 2.4099 1.1809 -1.9064

Vibrational wavenumbers, cm⁻¹: 36, 56, 86, 134, 172, 217, 275, 304, 338, 406, 431, 564, 637, 725, 753, 796, 822, 844, 896, 918, 957, 969, 980, 1003, 1012, 1036, 1046, 1087, 1110, 1143, 1148, 1170, 1204, 1209, 1219, 1239, 1249, 1250, 1271, 1276, 1285, 1300, 1319, 1326, 1381, 1434, 1461, 1477, 1482, 1498, 1500, 1510, 1521, 1536, 2974, 3001, 3020, 3046, 3051, 3060, 3061, 3089, 3100, 3109, 3113, 3123, 3125, 3130, 3549
Zero-point energy: 589.6 kJ/mol
Entropy at 298.15 K (vibrations below 60 cm^-1 counted as 60): 419.5 J/(mol K)
Rotational constants (GHz): 3.233, 0.666, 0.631

CNCO[C@@H]1CC[C@H]([C@H](C(=O)O)n2ccc(S)c2)N1, C12H19N3O3S:

38
CNCO[C@@H]1CC[C@H]([C@H](C(=O)O)n2ccc(S)c2)N1 C12H19N3O3S
H -5.1143 0.6770 4.2315
H -0.5196 -1.7039 1.7790
O 1.6508 -0.0464 -1.7083
H 0.9114 -1.8818 -3.2697
H -0.5540 0.5612 -3.9157
H -2.0637 -1.1945 3.4249
C 2.1484 0.6325 -0.5652
S -3.9224 0.9439 4.7805
C 1.9999 -1.1715 0.9662
H 2.6654 1.5460 -0.8717
H 1.2278 1.8307 0.8186
O -0.4310 -2.2574 -0.6819
C -2.9528 0.8446 3.3189
C -2.1881 -0.2373 2.9491
H 1.6484 1.2269 -3.3071
H -0.2484 -1.6468 -4.5777
N -1.5336 0.0734 1.7873
O -1.4248 -0.2669 -0.9633
H -3.1923 2.8360 2.3332
C 0.5289 -1.1657 -3.9900
C -0.5321 -0.7875 1.1907
H 2.4066 -1.6021 1.8788
C -1.8633 1.3561 1.4172
N -0.0586 -0.0368 -3.2644
H 3.6401 -0.9540 -0.4850
H 1.6140 -1.9787 0.3479
C -0.8162 -1.1978 -0.2459
H 0.9667 0.2117 2.3034
C 0.9394 0.7815 -2.5931
C 0.8786 -0.1592 1.2804
H 0.4183 1.5690 -2.0441
H 3.6773 0.2024 0.8586
H -1.1372 -0.3914 -1.9119
H -1.4631 1.7776 0.5154
N 1.0644 0.9602 0.3379
C 3.0267 -0.3553 0.1837
C -2.7395 1.8599 2.3456
H 1.3417 -0.8557 -4.6541

Vibrational wavenumbers, cm⁻¹: 23, 41, 74, 81, 94, 101, 134, 143, 156, 172, 185, 190, 205, 216, 230, 275, 292, 322, 350, 355, 382, 400, 468, 503, 526, 538, 609, 624, 640, 662, 689, 720, 790, 790, 806, 823, 851, 865, 876, 879, 890, 925, 948, 952, 955, 963, 973, 1006, 1019, 1043, 1055, 1081, 1085, 1093, 1103, 1140, 1150, 1184, 1191, 1201, 1224, 1240, 1240, 1267, 1276, 1306, 1312, 1313, 1333, 1340, 1355, 1364, 1377, 1406, 1413, 1431, 1444, 1453, 1456, 1488, 1491, 1496, 1504, 1513, 1523, 1527, 1532, 1556, 1777, 2679, 2945, 3007, 3035, 3048, 3060, 3062, 3082, 3098, 3111, 3117, 3127, 3140, 3162, 3255, 3260, 3300, 3512, 3586
Zero-point energy: 828.9 kJ/mol
Entropy at 298.15 K (vibrations below 60 cm^-1 counted as 60): 580.7 J/(mol K)
Rotational constants (GHz): 0.713, 0.185, 0.172